**Proton affinities (calculated, isolated molecules, 298.15 K, from a machine-learned potential, ±3 kJ/mol)**

C[Si](C)(C)C(c1ccccc1)S(C)(=O)=O

ion formed: atom, proton affinity (kJ/mol)
C[Si](C)(C)C(c1ccccc1)S(C)(=O)=[OH+]: O, 854.7

Cc1ccc(C(C(N)=O)c2ccccc2)cc1

Cc1ccc(C(C(N)=[OH+])c2ccccc2)cc1: O, 920.8

ClC(c1ccccc1)C1CO1

ClC(c1ccccc1)C1C[OH+]1: O, 812.6